Conformers, computed (isolated molecules, atoms numbered as in the SMILES, hydrogens last, ±0.1 kcal/mol):

COCOCCN:

conformer	shape	relative energy (kcal/mol)
1	C1-O2-C3-O4 63°; O2-C3-O4-C5 64°; C3-O4-C5-C6 -177°; O4-C5-C6-N7 63°; C5-C6-N7-H17 180°	0.00
2	C1-O2-C3-O4 66°; O2-C3-O4-C5 66°; C3-O4-C5-C6 177°; O4-C5-C6-N7 -60°; C5-C6-N7-H17 -64°	0.27
3	C1-O2-C3-O4 65°; O2-C3-O4-C5 67°; C3-O4-C5-C6 -178°; O4-C5-C6-N7 62°; C5-C6-N7-H17 62°	0.34
4	C1-O2-C3-O4 66°; O2-C3-O4-C5 88°; C3-O4-C5-C6 -78°; O4-C5-C6-N7 80°; C5-C6-N7-H17 -72°; hydrogen bond N7-H···O2 2.08 Å	1.27
5	C1-O2-C3-O4 -64°; O2-C3-O4-C5 -68°; C3-O4-C5-C6 -86°; O4-C5-C6-N7 -62°; C5-C6-N7-H17 57°	1.32

18
COCOCCN conformer 1, 0.00 kcal/mol
C 0.384 -2.245 0.865
O -0.330 -2.087 -0.349
C -1.353 -1.145 -0.247
O -0.899 0.145 0.038
C -0.079 0.686 -0.991
C 0.396 2.036 -0.520
N 1.220 1.868 0.673
H 1.073 -3.071 0.718
H -0.299 -2.483 1.685
H 0.943 -1.344 1.116
H -1.870 -1.172 -1.209
H -2.035 -1.398 0.568
H -0.660 0.776 -1.915
H 0.775 0.031 -1.170
H -0.475 2.682 -0.367
H 1.007 2.480 -1.307
H 1.553 2.764 1.002
H 0.649 1.477 1.412

18
COCOCCN conformer 2, 0.27 kcal/mol
C 1.053 -1.633 1.918
O -0.321 -1.377 1.686
C -0.583 -0.021 1.491
O -0.006 0.496 0.328
C -0.559 -0.054 -0.859
C 0.104 0.631 -2.034
N -0.076 2.074 -2.098
H 1.660 -1.361 1.054
H 1.147 -2.697 2.110
H 1.407 -1.073 2.788
H -1.671 0.063 1.453
H -0.174 0.576 2.309
H -0.386 -1.133 -0.892
H -1.643 0.120 -0.869
H -0.272 0.188 -2.956
H 1.174 0.424 -1.993
H -1.055 2.299 -2.222
H 0.202 2.481 -1.214

18
COCOCCN conformer 3, 0.34 kcal/mol
C 0.885 -2.184 0.667
O 0.322 -1.968 -0.613
C -0.937 -1.370 -0.544
O -0.910 -0.073 -0.025
C -0.242 0.851 -0.872
C -0.243 2.195 -0.175
N 0.459 2.228 1.100
H 1.080 -1.241 1.179
H 0.217 -2.790 1.285
H 1.819 -2.717 0.517
H -1.598 -1.935 0.118
H -1.318 -1.370 -1.568
H -0.766 0.912 -1.833
H 0.781 0.514 -1.059
H -1.276 2.498 -0.003
H 0.204 2.935 -0.840
H 1.438 2.013 0.963
H 0.086 1.505 1.702

18
COCOCCN conformer 4, 1.27 kcal/mol
C 0.265 -1.350 1.919
O 0.817 -0.199 1.303
C 1.414 -0.491 0.067
O 0.511 -0.904 -0.910
C -0.097 0.130 -1.680
C -1.230 0.866 -0.992
N -0.742 1.883 -0.067
H -0.116 -1.040 2.886
H 1.034 -2.114 2.060
H -0.544 -1.768 1.320
H 1.929 0.422 -0.235
H 2.119 -1.316 0.193
H -0.480 -0.378 -2.563
H 0.664 0.853 -1.988
H -1.895 0.123 -0.535
H -1.798 1.372 -1.775
H -0.347 1.440 0.753
H -1.504 2.470 0.242

CCc1cncnc1P(C)C:

conformer	shape	relative energy (kcal/mol)
1	C1-C2-C3-C4 97°; N7-C8-P9-C10 47°	0.00
2	C1-C2-C3-C4 -72°; N7-C8-P9-C10 110°	0.41
3	C1-C2-C3-C4 0°; N7-C8-P9-C10 50°	1.44

O=C(COC(F)(F)F)c1ccco1:

conformer	shape	relative energy (kcal/mol)
1	O1-C2-C3-O4 1°; C2-C3-O4-C5 97°; C3-O4-C5-F6 67°; O1-C2-C9-C10 1°	0.00
2	O1-C2-C3-O4 0°; C2-C3-O4-C5 -179°; C3-O4-C5-F6 -180°; O1-C2-C9-C10 0°	0.03
3	O1-C2-C3-O4 118°; C2-C3-O4-C5 168°; C3-O4-C5-F6 -61°; O1-C2-C9-C10 -8°	0.69
4	O1-C2-C3-O4 -144°; C2-C3-O4-C5 -171°; C3-O4-C5-F6 63°; O1-C2-C9-C10 -175°	0.90
5	O1-C2-C3-O4 -134°; C2-C3-O4-C5 78°; C3-O4-C5-F6 62°; O1-C2-C9-C10 8°	0.94

18
O=C(COC(F)(F)F)c1ccco1 conformer 1, 0.00 kcal/mol
O -1.082 1.631 0.410
C -0.306 0.774 0.058
C 1.090 0.631 0.650
O 1.323 1.603 1.656
C 1.111 1.181 2.910
F 2.004 0.251 3.283
F -0.092 0.630 3.077
F 1.227 2.212 3.721
C -0.646 -0.189 -0.991
C -1.764 -0.347 -1.752
C -1.509 -1.461 -2.603
C -0.258 -1.893 -2.294
O 0.288 -1.133 -1.316
H 1.239 -0.381 1.027
H 1.827 0.803 -0.131
H -2.646 0.264 -1.697
H -2.162 -1.885 -3.342
H 0.356 -2.693 -2.665

18
O=C(COC(F)(F)F)c1ccco1 conformer 2, 0.03 kcal/mol
O -1.548 1.471 0.424
C -0.699 0.656 0.151
C 0.180 -0.006 1.194
O -0.185 0.512 2.462
C 0.526 0.024 3.486
F 0.089 0.579 4.597
F 1.835 0.281 3.370
F 0.410 -1.305 3.603
C -0.451 0.237 -1.230
C -1.030 0.604 -2.406
C -0.371 -0.145 -3.422
C 0.556 -0.909 -2.786
O 0.526 -0.693 -1.450
H 0.034 -1.087 1.158
H 1.227 0.206 0.973
H -1.824 1.321 -2.511
H -0.557 -0.122 -4.480
H 1.281 -1.623 -3.130

18
O=C(COC(F)(F)F)c1ccco1 conformer 3, 0.69 kcal/mol
O 0.759 2.094 1.460
C 0.416 1.248 0.661
C 1.189 1.034 -0.629
O 1.685 -0.310 -0.593
C 2.184 -0.755 -1.754
F 1.271 -0.774 -2.730
F 2.624 -1.984 -1.570
F 3.197 -0.001 -2.194
C -0.757 0.410 0.890
C -1.561 0.266 1.982
C -2.550 -0.689 1.621
C -2.274 -1.049 0.338
O -1.187 -0.394 -0.125
H 0.531 1.164 -1.489
H 2.012 1.743 -0.658
H -1.441 0.785 2.916
H -3.356 -1.062 2.226
H -2.741 -1.728 -0.351

18
O=C(COC(F)(F)F)c1ccco1 conformer 4, 0.90 kcal/mol
O -1.296 2.360 -0.360
C -0.723 1.293 -0.286
C -0.842 0.326 -1.451
O -0.899 -1.024 -0.975
C -0.813 -1.956 -1.935
F 0.364 -1.917 -2.573
F -1.759 -1.822 -2.866
F -0.939 -3.141 -1.371
C 0.139 0.945 0.839
C 0.953 -0.118 1.120
C 1.580 0.177 2.362
C 1.096 1.390 2.741
O 0.226 1.872 1.833
H -1.749 0.576 -1.994
H 0.027 0.454 -2.101
H 1.076 -0.999 0.518
H 2.287 -0.428 2.901
H 1.270 2.012 3.599

COC(=O)C[C@@](N)(C#N)B(O)O:

conformer	shape	relative energy (kcal/mol)
1	C1-O2-C3-O4 0°; O2-C3-C5-C6 158°; C3-C5-C6-N7 172°; C5-C6-N7-H18 -67°; C5-C6-B10-O11 57°	0.00
2	C1-O2-C3-O4 3°; O2-C3-C5-C6 61°; C3-C5-C6-N7 53°; C5-C6-N7-H18 44°; C5-C6-B10-O11 -66°; hydrogen bond O12-H···N7 2.20 Å	0.11
3	C1-O2-C3-O4 -1°; O2-C3-C5-C6 165°; C3-C5-C6-N7 172°; C5-C6-N7-H18 -176°; C5-C6-B10-O11 49°	0.17
4	C1-O2-C3-O4 5°; O2-C3-C5-C6 48°; C3-C5-C6-N7 54°; C5-C6-N7-H18 -164°; C5-C6-B10-O11 137°	3.49
5	C1-O2-C3-O4 4°; O2-C3-C5-C6 80°; C3-C5-C6-N7 172°; C5-C6-N7-H18 -161°; C5-C6-B10-O11 105°	7.63